Vibrations, calculated (isolated molecules, harmonic)

**C#Cc1nccc(Cc2ccccc2)n1, C13H10N2**

Harmonic vibrations (cm^-1): 12, 36, 62, 125, 126, 171, 233, 282, 324, 329, 411, 449, 472, 514, 541, 577, 616, 629, 638, 658, 666, 713, 742, 784, 808, 837, 846, 862, 934, 938, 942, 990, 1003, 1008, 1010, 1020, 1050, 1100, 1124, 1173, 1200, 1202, 1207, 1236, 1270, 1307, 1326, 1332, 1363, 1410, 1464, 1471, 1488, 1535, 1600, 1615, 1634, 1656, 2181, 3052, 3095, 3172, 3172, 3179, 3188, 3197, 3209, 3218, 3464
Zero-point energy: 5.281 eV
Entropy at 298.15 K (vibrations below 60 cm^-1 counted as 60): 462.1 J/(mol K)
Rotational constants (GHz): 1.986, 0.277, 0.266

**CC(=O)O[C@@H]1CCC[C@@H]1[N+](=O)[O-], C7H11NO4**

Harmonic vibrations (cm^-1): 40, 66, 70, 75, 107, 127, 200, 213, 290, 325, 377, 437, 497, 563, 605, 631, 678, 734, 769, 784, 870, 902, 910, 921, 968, 1000, 1018, 1040, 1073, 1087, 1118, 1162, 1193, 1231, 1265, 1268, 1280, 1312, 1327, 1342, 1355, 1369, 1390, 1410, 1418, 1480, 1481, 1487, 1500, 1519, 1608, 1809, 3065, 3072, 3074, 3080, 3083, 3122, 3134, 3143, 3144, 3165, 3184
Zero-point energy: 5.081 eV
Entropy at 298.15 K (vibrations below 60 cm^-1 counted as 60): 453.8 J/(mol K)
Rotational constants (GHz): 1.531, 0.770, 0.642

**CC(=O)O[C@@H]1CCC[C@H]1[N+](=O)[O-], C7H11NO4**

Harmonic vibrations (cm^-1): 22, 46, 49, 86, 99, 149, 212, 236, 280, 330, 351, 456, 470, 568, 610, 637, 683, 722, 778, 857, 882, 905, 929, 942, 963, 978, 1005, 1041, 1059, 1074, 1115, 1126, 1191, 1212, 1249, 1278, 1304, 1313, 1320, 1345, 1358, 1367, 1394, 1415, 1416, 1480, 1483, 1488, 1496, 1511, 1613, 1801, 3059, 3065, 3067, 3067, 3121, 3131, 3135, 3139, 3142, 3155, 3184
Zero-point energy: 5.081 eV
Entropy at 298.15 K (vibrations below 60 cm^-1 counted as 60): 454.4 J/(mol K)
Rotational constants (GHz): 1.263, 0.789, 0.575

**C#CCC(=O)SCC1CC1, C8H10OS**

Harmonic vibrations (cm^-1): 23, 38, 62, 86, 143, 203, 235, 297, 314, 347, 391, 427, 505, 602, 651, 660, 726, 733, 783, 805, 845, 878, 929, 947, 970, 998, 1053, 1076, 1086, 1127, 1145, 1204, 1228, 1236, 1269, 1282, 1317, 1414, 1460, 1468, 1476, 1518, 1747, 2182, 3060, 3061, 3117, 3120, 3146, 3154, 3168, 3234, 3250, 3464
Zero-point energy: 4.318 eV
Entropy at 298.15 K (vibrations below 60 cm^-1 counted as 60): 440.1 J/(mol K)
Rotational constants (GHz): 1.872, 0.684, 0.607

**NC(=O)c1cccc(NC(=O)C2CC2)c1, C11H12N2O2**

Harmonic vibrations (cm^-1): 26, 44, 55, 89, 95, 152, 180, 233, 267, 291, 301, 339, 368, 401, 420, 493, 532, 544, 581, 600, 623, 684, 699, 745, 749, 762, 798, 820, 838, 902, 907, 915, 924, 932, 994, 1005, 1016, 1065, 1096, 1097, 1117, 1118, 1123, 1142, 1192, 1198, 1215, 1229, 1267, 1332, 1350, 1382, 1420, 1458, 1460, 1503, 1526, 1576, 1626, 1638, 1660, 1749, 1756, 3154, 3157, 3177, 3182, 3187, 3203, 3248, 3256, 3261, 3601, 3633, 3733
Zero-point energy: 5.915 eV
Entropy at 298.15 K (vibrations below 60 cm^-1 counted as 60): 490.7 J/(mol K)
Rotational constants (GHz): 1.666, 0.253, 0.225